## Calculated bonds broken and formed (isolated molecules, 298.15 K, bond dissociation enthalpies in kJ/mol, from a machine-learned potential, ±2 kJ/mol)

C=CCCCF + CCl → C=CCCC + FCCl: ΔH 5.9 kJ/mol
  broken: C-C in C=CCCCF 386.5, C-Cl in CCl 349.7
  formed: C-C in C=CCCC 375.2, C-Cl in FCCl 355.1

C=CCCCOC + BrBr → C=CCCC(Br)OC + Br: ΔH -71.3 kJ/mol
  broken: C-H in C=CCCCOC 398.9, Br-Br in BrBr 192.5
  formed: C-Br in C=CCCC(Br)OC 298.0, H-Br in Br 364.7